Bond strengths, computed (isolated molecules, 298.15 K, from a machine-learned potential, ±0.02 eV):

**CC(C)c1ncc[nH]1**

{"bond": "C-C", "radicals_formed": "[CH3] + C[CH]c1ncc[nH]1", "bond_dissociation_enthalpy_ev": 3.308}
{"bond": "C-H", "radicals_formed": "C[C](C)c1ncc[nH]1 + [H]", "bond_dissociation_enthalpy_ev": 3.699}
{"bond": "N-H", "radicals_formed": "CC(C)C1=NC=C[N]1 + [H]", "bond_dissociation_enthalpy_ev": 4.044}
{"bond": "C-H", "radicals_formed": "[CH2]C(C)c1ncc[nH]1 + [H]", "bond_dissociation_enthalpy_ev": 4.400}
{"bond": "C-C", "radicals_formed": "C[CH]C + [c]1ncc[nH]1", "bond_dissociation_enthalpy_ev": 4.659}
{"bond": "C-H", "radicals_formed": "CC(C)c1n[c]c[nH]1 + [H]", "bond_dissociation_enthalpy_ev": 5.085}
{"bond": "C-H", "radicals_formed": "CC(C)c1nc[c][nH]1 + [H]", "bond_dissociation_enthalpy_ev": 5.213}

**CCc1c[nH]c(-c2ccccc2)n1**

{"bond": "C-C", "radicals_formed": "[CH3] + [CH2]c1c[nH]c(-c2ccccc2)n1", "bond_dissociation_enthalpy_ev": 3.416}
{"bond": "N-H", "radicals_formed": "CCC1=C[N]C(c2ccccc2)=N1 + [H]", "bond_dissociation_enthalpy_ev": 3.766}
{"bond": "C-H", "radicals_formed": "C[CH]c1c[nH]c(-c2ccccc2)n1 + [H]", "bond_dissociation_enthalpy_ev": 3.832}
{"bond": "C-H", "radicals_formed": "[CH2]Cc1c[nH]c(-c2ccccc2)n1 + [H]", "bond_dissociation_enthalpy_ev": 4.412}
{"bond": "C-C", "radicals_formed": "[CH2]C + [c]1c[nH]c(-c2ccccc2)n1", "bond_dissociation_enthalpy_ev": 4.709}
{"bond": "C-H", "radicals_formed": "CCc1c[nH]c(-c2[c]cccc2)n1 + [H]", "bond_dissociation_enthalpy_ev": 4.826}
{"bond": "C-H", "radicals_formed": "CCc1c[nH]c(-c2c[c]ccc2)n1 + [H]", "bond_dissociation_enthalpy_ev": 4.890}
{"bond": "C-H", "radicals_formed": "CCc1c[nH]c(-c2cc[c]cc2)n1 + [H]", "bond_dissociation_enthalpy_ev": 4.899}
{"bond": "C-H", "radicals_formed": "CCc1[c][nH]c(-c2ccccc2)n1 + [H]", "bond_dissociation_enthalpy_ev": 5.210}
{"bond": "C-C", "radicals_formed": "CCc1c[nH][c]n1 + [c]1ccccc1", "bond_dissociation_enthalpy_ev": 5.395}

**CCc1c[nH]c(C(F)(F)F)n1**

{"bond": "C-C", "radicals_formed": "[CH3] + [CH2]c1c[nH]c(C(F)(F)F)n1", "bond_dissociation_enthalpy_ev": 3.459}
{"bond": "C-H", "radicals_formed": "C[CH]c1c[nH]c(C(F)(F)F)n1 + [H]", "bond_dissociation_enthalpy_ev": 3.863}
{"bond": "N-H", "radicals_formed": "CCC1=C[N]C(C(F)(F)F)=N1 + [H]", "bond_dissociation_enthalpy_ev": 4.164}
{"bond": "C-H", "radicals_formed": "[CH2]Cc1c[nH]c(C(F)(F)F)n1 + [H]", "bond_dissociation_enthalpy_ev": 4.427}
{"bond": "C-C", "radicals_formed": "[CH2]C + FC(F)(F)c1n[c]c[nH]1", "bond_dissociation_enthalpy_ev": 4.751}
{"bond": "C-C", "radicals_formed": "CCc1c[nH][c]n1 + F[C](F)F", "bond_dissociation_enthalpy_ev": 4.868}
{"bond": "C-F", "radicals_formed": "CCc1c[nH]c([C](F)F)n1 + [F]", "bond_dissociation_enthalpy_ev": 5.193}
{"bond": "C-H", "radicals_formed": "CCc1[c][nH]c(C(F)(F)F)n1 + [H]", "bond_dissociation_enthalpy_ev": 5.241}

**CCc1c[nH]c(C(N)=O)n1**

{"bond": "C-C", "radicals_formed": "[CH3] + [CH2]c1c[nH]c(C(N)=O)n1", "bond_dissociation_enthalpy_ev": 3.437}
{"bond": "C-H", "radicals_formed": "C[CH]c1c[nH]c(C(N)=O)n1 + [H]", "bond_dissociation_enthalpy_ev": 3.855}
{"bond": "N-H", "radicals_formed": "CCC1=C[N]C(C(N)=O)=N1 + [H]", "bond_dissociation_enthalpy_ev": 4.351}
{"bond": "C-H", "radicals_formed": "[CH2]Cc1c[nH]c(C(N)=O)n1 + [H]", "bond_dissociation_enthalpy_ev": 4.416}
{"bond": "C-N", "radicals_formed": "CCc1c[nH]c([C]=O)n1 + [NH2]", "bond_dissociation_enthalpy_ev": 4.573}
{"bond": "C-C", "radicals_formed": "[CH2]C + NC(=O)c1n[c]c[nH]1", "bond_dissociation_enthalpy_ev": 4.724}
{"bond": "C-C", "radicals_formed": "CCc1c[nH][c]n1 + N[C]=O", "bond_dissociation_enthalpy_ev": 4.836}
{"bond": "N-H", "radicals_formed": "CCc1c[nH]c(C([NH])=O)n1 + [H]", "bond_dissociation_enthalpy_ev": 5.025}
{"bond": "C-H", "radicals_formed": "CCc1[c][nH]c(C(N)=O)n1 + [H]", "bond_dissociation_enthalpy_ev": 5.228}

**CCc1c[nH]c(C=O)n1**

{"bond": "C-C", "radicals_formed": "[CH3] + [CH2]c1c[nH]c(C=O)n1", "bond_dissociation_enthalpy_ev": 3.455}
{"bond": "C-H", "radicals_formed": "C[CH]c1c[nH]c(C=O)n1 + [H]", "bond_dissociation_enthalpy_ev": 3.860}
{"bond": "C-H", "radicals_formed": "CCc1c[nH]c([C]=O)n1 + [H]", "bond_dissociation_enthalpy_ev": 4.082}
{"bond": "N-H", "radicals_formed": "CCC1=C[N]C(C=O)=N1 + [H]", "bond_dissociation_enthalpy_ev": 4.308}
{"bond": "C-H", "radicals_formed": "[CH2]Cc1c[nH]c(C=O)n1 + [H]", "bond_dissociation_enthalpy_ev": 4.425}
{"bond": "C-C", "radicals_formed": "CCc1c[nH][c]n1 + [CH]=O", "bond_dissociation_enthalpy_ev": 4.587}
{"bond": "C-C", "radicals_formed": "[CH2]C + O=Cc1n[c]c[nH]1", "bond_dissociation_enthalpy_ev": 4.722}
{"bond": "C-H", "radicals_formed": "CCc1[c][nH]c(C=O)n1 + [H]", "bond_dissociation_enthalpy_ev": 5.211}

**CCc1c[nH]c(CC)n1**

{"bond": "C-C", "radicals_formed": "[CH2]c1nc(CC)c[nH]1 + [CH3]", "bond_dissociation_enthalpy_ev": 3.347}
{"bond": "C-C", "radicals_formed": "[CH3] + [CH2]c1c[nH]c(CC)n1", "bond_dissociation_enthalpy_ev": 3.405}
{"bond": "C-H", "radicals_formed": "C[CH]c1nc(CC)c[nH]1 + [H]", "bond_dissociation_enthalpy_ev": 3.751}
{"bond": "C-H", "radicals_formed": "C[CH]c1c[nH]c(CC)n1 + [H]", "bond_dissociation_enthalpy_ev": 3.832}
{"bond": "N-H", "radicals_formed": "CCC1=C[N]C(CC)=N1 + [H]", "bond_dissociation_enthalpy_ev": 3.954}
{"bond": "C-H", "radicals_formed": "[CH2]Cc1nc(CC)c[nH]1 + [H]", "bond_dissociation_enthalpy_ev": 4.391}
{"bond": "C-H", "radicals_formed": "[CH2]Cc1c[nH]c(CC)n1 + [H]", "bond_dissociation_enthalpy_ev": 4.419}
{"bond": "C-C", "radicals_formed": "CCc1c[nH][c]n1 + [CH2]C", "bond_dissociation_enthalpy_ev": 4.693}
{"bond": "C-C", "radicals_formed": "[CH2]C + CCc1n[c]c[nH]1", "bond_dissociation_enthalpy_ev": 4.699}
{"bond": "C-H", "radicals_formed": "CCc1[c][nH]c(CC)n1 + [H]", "bond_dissociation_enthalpy_ev": 5.205}

**CCc1c[nH]c(CN)n1**

{"bond": "C-N", "radicals_formed": "[CH2]c1nc(CC)c[nH]1 + [NH2]", "bond_dissociation_enthalpy_ev": 3.238}
{"bond": "C-C", "radicals_formed": "[CH3] + [CH2]c1c[nH]c(CN)n1", "bond_dissociation_enthalpy_ev": 3.400}
{"bond": "C-H", "radicals_formed": "CCc1c[nH]c([CH]N)n1 + [H]", "bond_dissociation_enthalpy_ev": 3.658}
{"bond": "C-H", "radicals_formed": "C[CH]c1c[nH]c(CN)n1 + [H]", "bond_dissociation_enthalpy_ev": 3.824}
{"bond": "N-H", "radicals_formed": "CCC1=C[N]C(CN)=N1 + [H]", "bond_dissociation_enthalpy_ev": 4.026}
{"bond": "N-H", "radicals_formed": "CCc1c[nH]c(C[NH])n1 + [H]", "bond_dissociation_enthalpy_ev": 4.325}
{"bond": "C-H", "radicals_formed": "[CH2]Cc1c[nH]c(CN)n1 + [H]", "bond_dissociation_enthalpy_ev": 4.418}
{"bond": "C-C", "radicals_formed": "CCc1c[nH][c]n1 + [CH2]N", "bond_dissociation_enthalpy_ev": 4.471}
{"bond": "C-C", "radicals_formed": "[CH2]C + NCc1n[c]c[nH]1", "bond_dissociation_enthalpy_ev": 4.695}
{"bond": "C-H", "radicals_formed": "CCc1[c][nH]c(CN)n1 + [H]", "bond_dissociation_enthalpy_ev": 5.206}

**CCc1c[nH]c(CO)n1**

{"bond": "C-C", "radicals_formed": "[CH3] + [CH2]c1c[nH]c(CO)n1", "bond_dissociation_enthalpy_ev": 3.410}
{"bond": "C-O", "radicals_formed": "[CH2]c1nc(CC)c[nH]1 + [OH]", "bond_dissociation_enthalpy_ev": 3.536}
{"bond": "C-H", "radicals_formed": "CCc1c[nH]c([CH]O)n1 + [H]", "bond_dissociation_enthalpy_ev": 3.667}
{"bond": "C-H", "radicals_formed": "C[CH]c1c[nH]c(CO)n1 + [H]", "bond_dissociation_enthalpy_ev": 3.825}
{"bond": "N-H", "radicals_formed": "CCC1=C[N]C(CO)=N1 + [H]", "bond_dissociation_enthalpy_ev": 3.955}
{"bond": "C-H", "radicals_formed": "[CH2]Cc1c[nH]c(CO)n1 + [H]", "bond_dissociation_enthalpy_ev": 4.420}
{"bond": "O-H", "radicals_formed": "CCc1c[nH]c(C[O])n1 + [H]", "bond_dissociation_enthalpy_ev": 4.541}
{"bond": "C-C", "radicals_formed": "CCc1c[nH][c]n1 + [CH2]O", "bond_dissociation_enthalpy_ev": 4.584}
{"bond": "C-C", "radicals_formed": "[CH2]C + OCc1n[c]c[nH]1", "bond_dissociation_enthalpy_ev": 4.707}
{"bond": "C-H", "radicals_formed": "CCc1[c][nH]c(CO)n1 + [H]", "bond_dissociation_enthalpy_ev": 5.211}